## Proton affinities (computed, isolated molecules, 298.15 K, ±0.5 kcal/mol)

### FC(F)c1nscc1Br

ion formed,atom,proton affinity (kcal/mol)
FC(F)c1[nH+]scc1Br,N,200.6

### CC(OC(F)(F)F)C1CCCC1CNc1ccccc1

ion formed,atom,proton affinity (kcal/mol)
CC(OC(F)(F)F)C1CCCC1C[NH2+]c1ccccc1,N,227.5

### COCC(F)C(=O)NCC(C)C

ion formed,atom,proton affinity (kcal/mol)
COCC(F)C(=[OH+])NCC(C)C,O,220.2

### OCc1c[nH]c(-c2ccccc2)n1

ion formed,atom,proton affinity (kcal/mol)
OCc1c[nH]c(-c2ccccc2)[nH+]1,N,234.8

### CCN(C(N)c1ccncn1)C1(N)CCOC1

ion formed,atom,proton affinity (kcal/mol)
CCN(C([NH3+])c1ccncn1)C1(N)CCOC1,N,237.1
CC[NH+](C(N)c1ccncn1)C1(N)CCOC1,N,237.0
CCN(C(N)c1ccncn1)C1([NH3+])CCOC1,N,235.9
CCN(C(N)c1ccnc[nH+]1)C1(N)CCOC1,N,232.9
CCN(C(N)c1cc[nH+]cn1)C1(N)CCOC1,N,224.3

### C#Cc1cccc(OCC2CC2)c1

ion formed,atom,proton affinity (kcal/mol)
C#Cc1cccc([OH+]CC2CC2)c1,O,194.2

### O=CCOc1cccc(O)c1

ion formed,atom,proton affinity (kcal/mol)
O=CC[OH+]c1cccc(O)c1,O,191.9
Oc1cccc(OCC=[OH+])c1,O,191.6
O=CCOc1cccc([OH2+])c1,O,179.1

### OCPCC(F)(F)F

ion formed,atom,proton affinity (kcal/mol)
OC[PH2+]CC(F)(F)F,P,203.6
[OH2+]CPCC(F)(F)F,O,184.5

### COC(=O)CC(=O)C(=O)C[N+](=O)[O-]

ion formed,atom,proton affinity (kcal/mol)
COC(=[OH+])CC(=O)C(=O)C[N+](=O)[O-],O,200.4

### CC(C)CNC(=O)C(N)C(=O)O

ion formed,atom,proton affinity (kcal/mol)
CC(C)CNC(=O)C([NH3+])C(=O)O,N,218.1
CC(C)CNC(=[OH+])C(N)C(=O)O,O,216.5

### COCOC(=O)NCC(C)(C)C

ion formed,atom,proton affinity (kcal/mol)
COCOC(=[OH+])NCC(C)(C)C,O,215.7
COC[OH+]C(=O)NCC(C)(C)C,O,187.0